# Geometry of O=C(O)[C@@H]1CO[C@@H](S)C1, C5H8O3S, computed (gas phase, Å, at the energy minimum)

17
O=C(O)[C@@H]1CO[C@@H](S)C1
H 0.8524 -0.0823 -1.7771
H 0.8433 1.5654 -1.1333
H -2.9727 1.9690 -1.1315
C 0.4596 0.5570 -0.9920
C 0.8314 0.0215 0.3925
C 1.1995 -1.4417 0.3477
C -1.0832 0.5416 -0.9860
H -1.5150 -0.0421 -1.7915
H 1.7443 -2.8325 1.4677
O -1.4782 -0.0684 0.2228
S -1.6681 2.2638 -1.1282
C -0.4692 0.2219 1.1759
H 1.6570 0.5600 0.8555
H -0.5479 1.2590 1.5124
O 1.2022 -2.1458 -0.6262
H -0.5933 -0.4508 2.0184
O 1.5378 -1.8954 1.5730

Rotational constants (GHz): 3.632, 0.784, 0.734